Deprotonation enthalpies, calculated (isolated molecules, 298.15 K, ±0.5 kcal/mol)

CCSCNC(C)=O

| ion formed | atom | deprotonation enthalpy (kcal/mol) |
| --- | --- | --- |
| CCSC[N-]C(C)=O | N | 353.2 |
| [CH2-]C(=O)NCSCC | C | 368.9 |

CCSCOC(C)=O

| ion formed | atom | deprotonation enthalpy (kcal/mol) |
| --- | --- | --- |
| [CH2-]C(=O)OCSCC | C | 362.9 |

CCSCS

| ion formed | atom | deprotonation enthalpy (kcal/mol) |
| --- | --- | --- |
| CCSC[S-] | S | 345.9 |

CCSCS(C)(=O)=O

| ion formed | atom | deprotonation enthalpy (kcal/mol) |
| --- | --- | --- |
| CCS[CH-]S(C)(=O)=O | C | 354.3 |
| [CH2-]S(=O)(=O)CSCC | C | 363.1 |

CCSC[N+](=O)[O-]

| ion formed | atom | deprotonation enthalpy (kcal/mol) |
| --- | --- | --- |
| CCS[CH-][N+](=O)[O-] | C | 345.9 |

CN(C)CSCC#N

| ion formed | atom | deprotonation enthalpy (kcal/mol) |
| --- | --- | --- |
| CN(C)CS[CH-]C#N | C | 357.1 |

CN(C)CSCC=O

| ion formed | atom | deprotonation enthalpy (kcal/mol) |
| --- | --- | --- |
| CN(C)CS[CH-]C=O | C | 354.4 |